# Enthalpies of isomers (computed, isolated molecules, 298.15 K)

## C16H15N5OS (±1 kcal/mol)

{"isomer": "COc1nnsc1/N=N/c1cccc(N(C)c2ccccc2)c1", "relative_enthalpy_kcal_per_mol": 75.3}
{"isomer": "O[C@@H](c1ccc2sccc2c1)c1n[nH]cc1CNc1cnc[nH]1", "relative_enthalpy_kcal_per_mol": 14.1}
{"isomer": "O=C(Nc1cnc2snnc2c1)N[C@@H]1CCc2ccccc2C1", "relative_enthalpy_kcal_per_mol": 0.0}

## C16H27N5OS (±1 kcal/mol)

{"isomer": "C#C[C@@H]1C[C@H](Cc2nnsn2)O[C@](C(C)C)(N(C)CN(C)C)C1", "relative_enthalpy_kcal_per_mol": 103.5}
{"isomer": "NCc1cnc(NC[C@@H]2CCC[C@H]3SCCCC[C@@H]23)n1C(N)=O", "relative_enthalpy_kcal_per_mol": 0.0}

## C13H10S (±0.6 kcal/mol)

{"isomer": "C#CCc1cccc(-c2cccs2)c1", "relative_enthalpy_kcal_per_mol": 10.9}
{"isomer": "C#Cc1ccc(Cc2ccccc2)s1", "relative_enthalpy_kcal_per_mol": 10.9}
{"isomer": "CC#Cc1cccc(-c2cccs2)c1", "relative_enthalpy_kcal_per_mol": 3.9}
{"isomer": "CC#Cc1ccc(-c2ccccc2)s1", "relative_enthalpy_kcal_per_mol": 3.8}
{"isomer": "CC#Cc1ccc(-c2cccs2)cc1", "relative_enthalpy_kcal_per_mol": 3.7}
{"isomer": "C#Cc1cccc2ccc(SC)cc12", "relative_enthalpy_kcal_per_mol": 0.0}

## C7H7ClN2O (±0.2 kcal/mol)

{"isomer": "O/N=C(/Cl)Cc1ccncc1", "relative_enthalpy_kcal_per_mol": 2.3}
{"isomer": "O/N=C(\\Cl)Cc1ccncc1", "relative_enthalpy_kcal_per_mol": 0.0}

## C4H8ClN (±0.16 kcal/mol)

{"isomer": "CC/N=C\\CCl", "relative_enthalpy_kcal_per_mol": 4.8}
{"isomer": "CC/N=C/CCl", "relative_enthalpy_kcal_per_mol": 0.0}

## C11H18F3NO3S2 (±0.3 kcal/mol)

{"isomer": "COC(=O)N[C@@]1(OC(F)(F)F)CCCC(C)(C)[C@H](S)S1", "relative_enthalpy_kcal_per_mol": 0.2}
{"isomer": "COC(=O)N[C@@]1(OC(F)(F)F)CCCC(C)(C)[C@@H](S)S1", "relative_enthalpy_kcal_per_mol": 0.0}

## C7H10ClN (±0.19 kcal/mol)

{"isomer": "C#C[C@@H]1CCC[C@H](Cl)N1", "relative_enthalpy_kcal_per_mol": 4.6}
{"isomer": "C#C[C@@H]1CCC[C@@H](Cl)N1", "relative_enthalpy_kcal_per_mol": 0.0}

## C17H14N4 (±0.3 kcal/mol)

{"isomer": "C(=C/c1nncc2c3c(ccc12)CCC3)/c1ccncn1", "relative_enthalpy_kcal_per_mol": 3.7}
{"isomer": "C(=C\\c1nncc2c3c(ccc12)CCC3)/c1ccncn1", "relative_enthalpy_kcal_per_mol": 0.0}